# Calculated electron affinities of radicals (gas phase, 298.15 K, ±2 kJ/mol)

radical                             anion                                electron affinity (kJ/mol)
COC(=O)[C]1CC(O)C(=O)O1             COC(=O)[C-]1CC(O)C(=O)O1             187
COC(=O)C1C[C](O)C(=O)O1             COC(=O)C1C[C-](O)C(=O)O1             147
COC(=O)C1CC([O])C(=O)O1             COC(=O)C1CC([O-])C(=O)O1             274
COC(=O)[C]1CC(OC)C(=O)O1            COC(=O)[C-]1CC(OC)C(=O)O1            175
CO[C]1CC(C(=O)OC)OC1=O              COC(=O)C1C[C-](OC)C(=O)O1            150
COC(=O)[C]1CC(OC)OC1=O              COC(=O)[C-]1CC(OC)OC1=O              264
COC(=O)[C]1CC(S(C)(=O)=O)C(=O)O1    COC(=O)[C-]1CC(S(C)(=O)=O)C(=O)O1    202
COC(=O)C1C[C](S(C)(=O)=O)C(=O)O1    COC(=O)C1C[C-](S(C)(=O)=O)C(=O)O1    304
[CH2]S(=O)(=O)C1CC(C(=O)OC)OC1=O    [CH2-]S(=O)(=O)C1CC(C(=O)OC)OC1=O    267
COC(=O)[C]1CC(S(C)(=O)=O)OC1=O      COC(=O)[C-]1CC(S(C)(=O)=O)OC1=O      301
COC(=O)C1C[C](S(C)(=O)=O)OC1=O      COC(=O)C1C[C-](S(C)(=O)=O)OC1=O      234
[CH2]S(=O)(=O)C1CC(C(=O)OC)C(=O)O1  [CH2-]S(=O)(=O)C1CC(C(=O)OC)C(=O)O1  274
COC(=O)[C]1CC(S)OC1=O               COC(=O)[C-]1CC(S)OC1=O               287
COC(=O)C1CC([S])OC1=O               COC(=O)C1CC([S-])OC1=O               286
COC(=O)[C]1CC(SC)C(=O)O1            COC(=O)[C-]1CC(SC)C(=O)O1            175
COC(=O)C1C[C](SC)C(=O)O1            COC(=O)C1C[C-](SC)C(=O)O1            192